Calculated geometry (isolated molecules, Å, at the energy minimum)

25
C7H12O5S
C -0.25 -0.56 0.64
H 1.08 0.98 -1.53
H 0.50 0.82 2.06
H -2.57 -0.20 -1.70
O 1.05 -2.08 -0.78
H -0.27 0.71 -2.68
H 2.45 -1.79 0.47
H -0.71 -1.23 1.38
H 1.33 -1.60 2.54
O 2.89 -1.35 1.20
H -2.80 -1.32 -0.34
O -2.18 2.27 -1.37
C 0.19 1.40 -1.97
O -0.34 2.67 0.25
H -2.09 0.64 0.88
S -0.98 1.83 -0.72
H 1.49 0.75 0.63
C -2.08 -0.69 -0.86
C 1.89 -0.81 2.04
C -1.41 0.29 0.10
O -1.02 -1.51 -1.37
H 2.42 -0.25 2.80
C 0.05 -1.46 -0.54
H 0.42 2.35 -2.46
C 0.92 0.13 1.32

Structure: CS(=O)(=O)[C@H]1COC(=O)[C@H]1CCO